Interaction energies of CO[SiH2]O and N#Cc1ccccc1 (benzonitrile), H···N, computed (isolated molecules, molecules kept rigid in the shapes that they have in contact, zero with the same shapes far apart, from a machine-learned potential, ±0.4 kJ/mol):

{"distance_angstrom": 1.77, "interaction_energy_kj_per_mol": -12.3}
{"distance_angstrom": 1.97, "interaction_energy_kj_per_mol": -22.7}
{"distance_angstrom": 2.17, "interaction_energy_kj_per_mol": -25.0}
{"distance_angstrom": 2.37, "interaction_energy_kj_per_mol": -23.8}
{"distance_angstrom": 2.57, "interaction_energy_kj_per_mol": -21.2}
{"distance_angstrom": 2.87, "interaction_energy_kj_per_mol": -16.8}
{"distance_angstrom": 3.17, "interaction_energy_kj_per_mol": -13.0}
{"distance_angstrom": 3.67, "interaction_energy_kj_per_mol": -8.2}
{"distance_angstrom": 4.17, "interaction_energy_kj_per_mol": -5.3}
{"distance_angstrom": 5.17, "interaction_energy_kj_per_mol": -2.4}
{"distance_angstrom": 6.17, "interaction_energy_kj_per_mol": -1.3}
{"distance_angstrom": 8.17, "interaction_energy_kj_per_mol": -0.5}